Tautomers (computed, gas phase, 298.15 K, ±2 kJ/mol)

tautomer A: tautomer B | ΔH (A to B) (kJ/mol) | ΔG (A to B) (kJ/mol) | B at equilibrium (%)
NCc1cc(C(F)(F)F)n[nH]1: NCc1cc(C(F)(F)F)[nH]n1 | 11 | 10 | 2
CCC(F)(F)c1csc(N(C)COC=C(O)OC)n1: CCC(F)(F)c1csc(N(C)COCC(=O)OC)n1 | -111 | -108 | >99
C=C(O)NCSSC=C(O)O: CC(=O)NCSSCC(=O)O | -188 | -184 | >99
C=C(O)NCSSCC(=O)O: CC(=O)NCSSCC(=O)O | -102 | -101 | >99
CC(=O)NCSSC=C(O)O: CC(=O)NCSSCC(=O)O | -77 | -74 | >99
CC(O)=NCSSCC(=O)O: CC(=O)NCSSCC(=O)O | -58 | -57 | >99
OC(=NCF)OCCc1ccccc1: O=C(NCF)OCCc1ccccc1 | -81 | -80 | >99
C=C(O)OC1CC(C(C)(C)C)CO1: CC(=O)OC1CC(C(C)(C)C)CO1 | -102 | -103 | >99
C#CCNC(F)=C(O)O: C#CCNC(F)C(=O)O | -108 | -108 | >99
CC#CCC(O)=CC(=O)c1cccs1: CC#CCC(=O)C=C(O)c1cccs1 | 4 | 4 | 17
CC#CC=C(O)C=C(O)c1cccs1: CC#CCC(=O)C=C(O)c1cccs1 | -38 | -38 | >99
CC#CC=C(O)CC(=O)c1cccs1: CC#CCC(=O)C=C(O)c1cccs1 | -28 | -26 | >99
CC#CCC(=O)CC(=O)c1cccs1: CC#CCC(=O)C=C(O)c1cccs1 | -7 | -6 | 90
COC(=O)C1=CC=CC(N)C1=S: COC(=O)c1cccc(N)c1S | -149 | -146 | >99